# Molecules in contact (computed, isolated molecules, best geometry found, against the relaxed molecules far apart, ±0.1 kcal/mol)

pair	energy gained on contact (kcal/mol)	closest contact
FC(F)F (fluoroform) with CC(C)(C)C (neopentane)	1.5	H···H 2.40 Å
N[C@@H](O)CCl with Fc1ccccc1 (fluorobenzene)	3.2	H···F 2.43 Å
N#C/C=C/O with CN (methylamine)	12.7	H···N 1.75 Å
c1ccoc1 (furan) with CC(C)=O (acetone)	3.6	O···H 2.79 Å
N#CC[C@@H]1CN1 with CCl (chloromethane)	4.0	H···Cl 2.55 Å
[SiH3]NC(=S)NS with CCl (chloromethane)	5.7	H···Cl 2.77 Å
C=C(C)C(=C)C with FC(F)F (fluoroform)	3.2	C···H 2.64 Å
OCCCCl with COC=O (methyl formate)	5.3	H···O 1.90 Å